# Conformers of CO[C@H]1CCC=C1CC(C)=O (computed, isolated molecules, atoms numbered as in the SMILES, hydrogens last, from a machine-learned potential, ±0.4 kJ/mol)

conformer	shape	ΔE (kJ/mol)
1	C1-O2-C3-C4 89°; C6-C7-C8-C9 122°; C7-C8-C9-C10 -70°	0.00
2	C1-O2-C3-C4 74°; C6-C7-C8-C9 -122°; C7-C8-C9-C10 -167°	0.05
3	C1-O2-C3-C4 81°; C6-C7-C8-C9 -117°; C7-C8-C9-C10 180°	2.97
4	C1-O2-C3-C4 -52°; C6-C7-C8-C9 104°; C7-C8-C9-C10 114°	3.49
5	C1-O2-C3-C4 71°; C6-C7-C8-C9 15°; C7-C8-C9-C10 81°	4.20